## Bond lengths and angles of CC(=O)Oc1ccnc(C(N)=O)c1 (calculated, isolated molecules, atoms numbered as in the SMILES, hydrogens last)

| bond | length (Å) |
| --- | --- |
| C1-C2 | 1.496 |
| C2=O3 | 1.196 |
| C2-O4 | 1.371 |
| O4-C5 | 1.381 |
| C5:C6 | 1.387 |
| C6:C7 | 1.389 |
| C7:N8 | 1.334 |
| N8:C9 | 1.336 |
| C9-C10 | 1.506 |
| C10-N11 | 1.347 |
| C10=O12 | 1.218 |
| C9:C13 | 1.388 |
| C13:C5 | 1.383 |

| angle | value (degrees) |
| --- | --- |
| C1-C2-O3 | 126.7 |
| C1-C2-O4 | 109.6 |
| O3-C2-O4 | 123.7 |
| C2-O4-C5 | 118.9 |
| O4-C5-C6 | 122.8 |
| O4-C5-C13 | 117.2 |
| C6-C5-C13 | 119.9 |
| C5-C6-C7 | 117.5 |
| C6-C7-N8 | 123.9 |
| C7-N8-C9 | 117.1 |
| N8-C9-C10 | 117.7 |
| N8-C9-C13 | 124.0 |
| C10-C9-C13 | 118.3 |
| C9-C10-N11 | 114.0 |